Bonds broken and formed (calculated, isolated molecules, 298.15 K, bond dissociation enthalpies in kcal/mol, from a machine-learned potential, ±0.5 kcal/mol)

NC(Br)c1ccccc1 + OO (hydrogen peroxide) → Oc1ccccc1 (phenol) + NC(O)Br: ΔH -58.8 kcal/mol
  broken: C-C in NC(Br)c1ccccc1 99.5, O-O in OO (hydrogen peroxide) 50.1
  formed: C-O in Oc1ccccc1 (phenol) 111.3, C-O in NC(O)Br 97.1